Enthalpies of isomers of C4H7NO3, computed (isolated molecules, 298.15 K, from a machine-learned potential, ±0.8 kJ/mol):

{"isomer": "O=C/C(CCO)=N/O", "enthalpy_above_the_lowest_of_these_kj_per_mol": 0}
{"isomer": "O=C/C(CCO)=N\\O", "enthalpy_above_the_lowest_of_these_kj_per_mol": 12}